# Conformers (calculated, gas phase, atoms numbered as in the SMILES, hydrogens last, from a machine-learned potential, ±0.1 kcal/mol)

## COC(=O)[C@H]1C[C@H](NC(=O)n2cncn2)C[C@H]1/C=N/c1nc[nH]n1

| conformer | shape | ΔE (kcal/mol) |
| --- | --- | --- |
| 1 | C1-O2-C3-O4 0°; O2-C3-C5-C6 -172°; C6-C7-N8-C9 -56°; C7-N8-C9-O10 1°; N8-C9-N11-C12 -179° | 0.00 |
| 2 | C1-O2-C3-O4 0°; O2-C3-C5-C6 36°; C6-C7-N8-C9 -55°; C7-N8-C9-O10 1°; N8-C9-N11-C12 -179° | 0.02 |
| 3 | C1-O2-C3-O4 -3°; O2-C3-C5-C6 156°; C6-C7-N8-C9 164°; C7-N8-C9-O10 -1°; N8-C9-N11-C12 180° | 0.17 |
| 4 | C1-O2-C3-O4 -5°; O2-C3-C5-C6 165°; C6-C7-N8-C9 163°; C7-N8-C9-O10 -2°; N8-C9-N11-C12 180° | 0.37 |
| 5 | C1-O2-C3-O4 1°; O2-C3-C5-C6 97°; C6-C7-N8-C9 81°; C7-N8-C9-O10 2°; N8-C9-N11-C12 -179° | 0.80 |

## COC(=O)[C@H]1C[C@H](NC(=O)n2cncn2)C[C@H]1/C=N\c1nc[nH]n1

| conformer | shape | ΔE (kcal/mol) |
| --- | --- | --- |
| 1 | C1-O2-C3-O4 -2°; O2-C3-C5-C6 153°; C6-C7-N8-C9 -65°; C7-N8-C9-O10 0°; N8-C9-N11-C12 180° | 0.00 |
| 2 | C1-O2-C3-O4 -2°; O2-C3-C5-C6 153°; C6-C7-N8-C9 -65°; C7-N8-C9-O10 0°; N8-C9-N11-C12 -180° | 0.02 |
| 3 | C1-O2-C3-O4 -1°; O2-C3-C5-C6 148°; C6-C7-N8-C9 96°; C7-N8-C9-O10 2°; N8-C9-N11-C12 -179° | 1.71 |
| 4 | C1-O2-C3-O4 0°; O2-C3-C5-C6 94°; C6-C7-N8-C9 163°; C7-N8-C9-O10 -2°; N8-C9-N11-C12 180° | 1.71 |
| 5 | C1-O2-C3-O4 3°; O2-C3-C5-C6 -23°; C6-C7-N8-C9 -56°; C7-N8-C9-O10 1°; N8-C9-N11-C12 -178° | 2.61 |

## COC(=O)[C@H]1C[C@H](NC(=O)n2cncn2)C[C@@H]1/C=N/c1nc[nH]n1

| conformer | shape | ΔE (kcal/mol) |
| --- | --- | --- |
| 1 | C1-O2-C3-O4 1°; O2-C3-C5-C6 71°; C6-C7-N8-C9 92°; C7-N8-C9-O10 2°; N8-C9-N11-C12 179° | 0.00 |
| 2 | C1-O2-C3-O4 0°; O2-C3-C5-C6 180°; C6-C7-N8-C9 164°; C7-N8-C9-O10 -2°; N8-C9-N11-C12 179° | 1.85 |
| 3 | C1-O2-C3-O4 0°; O2-C3-C5-C6 -179°; C6-C7-N8-C9 164°; C7-N8-C9-O10 -1°; N8-C9-N11-C12 179° | 1.88 |
| 4 | C1-O2-C3-O4 1°; O2-C3-C5-C6 81°; C6-C7-N8-C9 135°; C7-N8-C9-O10 -3°; N8-C9-N11-C12 -180° | 2.63 |
| 5 | C1-O2-C3-O4 0°; O2-C3-C5-C6 175°; C6-C7-N8-C9 151°; C7-N8-C9-O10 -3°; N8-C9-N11-C12 179° | 3.79 |

## OCCc1ccc(/N=C\c2cc(C(F)F)co2)nc1

| conformer | shape | ΔE (kcal/mol) |
| --- | --- | --- |
| 1 | H20-O1-C2-C3 64°; O1-C2-C3-C4 -63°; C2-C3-C4-C5 -82°; C6-C7-N8-C9 -100°; N8-C9-C10-C11 -4° | 0.00 |
| 2 | H20-O1-C2-C3 148°; O1-C2-C3-C4 -63°; C2-C3-C4-C5 85°; C6-C7-N8-C9 -93°; N8-C9-C10-C11 -4° | 0.08 |
| 3 | H20-O1-C2-C3 -97°; O1-C2-C3-C4 67°; C2-C3-C4-C5 90°; C6-C7-N8-C9 -103°; N8-C9-C10-C11 8° | 0.09 |
| 4 | H20-O1-C2-C3 -70°; O1-C2-C3-C4 63°; C2-C3-C4-C5 -88°; C6-C7-N8-C9 101°; N8-C9-C10-C11 3° | 0.19 |
| 5 | H20-O1-C2-C3 67°; O1-C2-C3-C4 178°; C2-C3-C4-C5 81°; C6-C7-N8-C9 103°; N8-C9-C10-C11 -1° | 1.12 |

## C#C[C@H]1[C@H](N(C)C)COC[C@]1(Br)S(=O)(=O)N(C#C)c1nncs1

| conformer | shape | ΔE (kcal/mol) |
| --- | --- | --- |
| 1 | C3-C4-N5-C6 -40°; C10-C11-S13-O14 40°; C11-S13-N16-C17 -85°; S13-N16-C19-N20 -134°; C2 on C3 equatorial; N5 on C4 equatorial; Br12 on C11 axial; S13 on C11 equatorial | 0.00 |
| 2 | C3-C4-N5-C6 158°; C10-C11-S13-O14 175°; C11-S13-N16-C17 -85°; S13-N16-C19-N20 -132°; C2 on C3 equatorial; N5 on C4 equatorial; Br12 on C11 axial; S13 on C11 equatorial | 1.12 |
| 3 | C3-C4-N5-C6 -40°; C10-C11-S13-O14 165°; C11-S13-N16-C17 99°; S13-N16-C19-N20 71°; C2 on C3 equatorial; N5 on C4 equatorial; Br12 on C11 axial; S13 on C11 equatorial | 1.41 |
| 4 | C3-C4-N5-C6 157°; C10-C11-S13-O14 11°; C11-S13-N16-C17 -120°; S13-N16-C19-N20 -51°; C2 on C3 equatorial; N5 on C4 equatorial; Br12 on C11 axial; S13 on C11 equatorial | 1.91 |
| 5 | C3-C4-N5-C6 156°; C10-C11-S13-O14 166°; C11-S13-N16-C17 100°; S13-N16-C19-N20 64°; C2 on C3 equatorial; N5 on C4 equatorial; Br12 on C11 axial; S13 on C11 equatorial | 2.46 |

## C#C[C@H]1[C@H](N(C)C)COC[C@@]1(Br)S(=O)(=O)N(C#C)c1nncs1

| conformer | shape | ΔE (kcal/mol) |
| --- | --- | --- |
| 1 | C3-C4-N5-C6 -152°; C10-C11-S13-O14 164°; C11-S13-N16-C17 -102°; S13-N16-C19-N20 -38°; C2 on C3 axial; N5 on C4 axial; Br12 on C11 axial; S13 on C11 equatorial | 0.00 |
| 2 | C3-C4-N5-C6 80°; C10-C11-S13-O14 63°; C11-S13-N16-C17 91°; S13-N16-C19-N20 115°; C2 on C3 axial; N5 on C4 axial; Br12 on C11 axial; S13 on C11 equatorial | 0.92 |
| 3 | C3-C4-N5-C6 29°; C10-C11-S13-O14 -159°; C11-S13-N16-C17 -84°; S13-N16-C19-N20 -139°; C2 on C3 equatorial; N5 on C4 equatorial; Br12 on C11 equatorial; S13 on C11 axial | 1.02 |
| 4 | C3-C4-N5-C6 90°; C10-C11-S13-O14 -157°; C11-S13-N16-C17 -96°; S13-N16-C19-N20 -70° | 1.79 |
| 5 | C3-C4-N5-C6 57°; C10-C11-S13-O14 90°; C11-S13-N16-C17 109°; S13-N16-C19-N20 68°; C2 on C3 equatorial; N5 on C4 equatorial; Br12 on C11 equatorial; S13 on C11 axial | 2.47 |